# Bond lengths and angles of C=C/C=C(\CC(C)=O)C(=O)CC(C)=O, computed (isolated molecules, atoms numbered as in the SMILES, hydrogens last)

bond     length (Å)
C1=C2    1.341
C2-C3    1.449
C3=C4    1.353
C4-C5    1.508
C5-C6    1.521
C6-C7    1.506
C6=O8    1.211
C4-C9    1.479
C9=O10   1.219
C9-C11   1.523
C11-C12  1.524
C12-C13  1.503
C12=O14  1.210

angle        value (degrees)
C1-C2-C3     121.4
C2-C3-C4     124.9
C3-C4-C5     122.7
C3-C4-C9     120.7
C5-C4-C9     116.5
C4-C5-C6     112.0
C5-C6-C7     116.9
C5-C6-O8     120.9
C7-C6-O8     122.2
C4-C9-O10    120.8
C4-C9-C11    119.8
O10-C9-C11   119.4
C9-C11-C12   110.2
C11-C12-C13  116.1